Reaction energies (calculated, isolated molecules, 298.15 K, machine-learned potential, ±3 kJ/mol)

reaction: ΔH (kJ/mol)
CSc1ccc(C(C)C)[nH]1 + hydrogen peroxide, OO → CC(C)c1ccc(S(C)=O)[nH]1 + water, O: -213
CSc1ccc(C(C)C)[nH]1 + chlorine, ClCl → CSc1cc(Cl)c(C(C)C)[nH]1 + hydrogen chloride, Cl: -117
CSc1ccc(C(C)C)[nH]1 + chlorine, ClCl → CSc1ccc(C(C)CCl)[nH]1 + hydrogen chloride, Cl: -122
CSc1ccc(C(C)C)[nH]1 + nitric acid, O[N+](=O)[O-] → CSc1[nH]c(C(C)C)cc1[N+](=O)[O-] + water, O: -128
CSc1ccc(C(C)C)[nH]1 + nitric acid, O[N+](=O)[O-] → CSc1cc([N+](=O)[O-])c(C(C)C)[nH]1 + water, O: -133
CSc1ccc(C(C)C)[nH]1 + methane, C → ethane, CC + CCc1ccc(SC)[nH]1: 27
CSc1ccc(C(C)C)[nH]1 + chlorine, ClCl → CC(C)c1ccc(SCCl)[nH]1 + hydrogen chloride, Cl: -119
CSc1ccc(C(C)C)[nH]1 + chlorine, ClCl → CSc1[nH]c(C(C)C)cc1Cl + hydrogen chloride, Cl: -117
CSc1ccc(C)[nH]1 + chlorine, ClCl → CSc1cc(Cl)c(C)[nH]1 + hydrogen chloride, Cl: -118
CSc1ccc(C)[nH]1 + chlorine, ClCl → Cc1ccc(SCCl)[nH]1 + hydrogen chloride, Cl: -128
CSc1ccc(C)[nH]1 + nitric acid, O[N+](=O)[O-] → CSc1cc([N+](=O)[O-])c(C)[nH]1 + water, O: -142
CSc1ccc(C)[nH]1 + chlorine, ClCl → CSc1[nH]c(C)cc1Cl + hydrogen chloride, Cl: -126
CSc1ccc(C)[nH]1 + hydrogen peroxide, OO → Cc1ccc(S(C)=O)[nH]1 + water, O: -222
CSc1ccc(C)[nH]1 + chlorine, ClCl → CSc1ccc(CCl)[nH]1 + hydrogen chloride, Cl: -124
CSc1ccc(C)[nH]1 + nitric acid, O[N+](=O)[O-] → CSc1[nH]c(C)cc1[N+](=O)[O-] + water, O: -136
CSc1ccc(N(C)C)[nH]1 + hydrogen peroxide, OO → CN(C)c1ccc(S(C)=O)[nH]1 + water, O: -212
CSc1ccc(N(C)C)[nH]1 + chlorine, ClCl → CSc1cc(Cl)c(N(C)C)[nH]1 + hydrogen chloride, Cl: -113
CSc1ccc(N(C)C)[nH]1 + nitric acid, O[N+](=O)[O-] → CSc1cc([N+](=O)[O-])c(N(C)C)[nH]1 + water, O: -126
CSc1ccc(N(C)C)[nH]1 + chlorine, ClCl → CSc1[nH]c(N(C)C)cc1Cl + hydrogen chloride, Cl: -117
CSc1ccc(N(C)C)[nH]1 + chlorine, ClCl → CN(C)c1ccc(SCCl)[nH]1 + hydrogen chloride, Cl: -120
CSc1ccc(N(C)C)[nH]1 + chlorine, ClCl → CSc1ccc(N(C)CCl)[nH]1 + hydrogen chloride, Cl: -137
CSc1ccc(N(C)C)[nH]1 + nitric acid, O[N+](=O)[O-] → CSc1[nH]c(N(C)C)cc1[N+](=O)[O-] + water, O: -128
CSc1ccc(O)[nH]1 + chlorine, ClCl → CSc1[nH]c(O)cc1Cl + hydrogen chloride, Cl: -128
CSc1ccc(O)[nH]1 + nitric acid, O[N+](=O)[O-] → CSc1cc([N+](=O)[O-])c(O)[nH]1 + water, O: -170
CSc1ccc(O)[nH]1 + chlorine, ClCl → Oc1ccc(SCCl)[nH]1 + hydrogen chloride, Cl: -130
CSc1ccc(O)[nH]1 + hydrogen peroxide, OO → CS(=O)c1ccc(O)[nH]1 + water, O: -222
CSc1ccc(O)[nH]1 + chlorine, ClCl → CSc1cc(Cl)c(O)[nH]1 + hydrogen chloride, Cl: -118
CSc1ccc(O)[nH]1 + nitric acid, O[N+](=O)[O-] → CSc1[nH]c(O)cc1[N+](=O)[O-] + water, O: -136